Molecules relaxed and distorted: computed positions (Å); atoms in the order of the SMILES, hydrogens last

## CC(=O)C/C=C/C=C/C=C/F

Relaxed:
atom x y z
C1 -1.995 2.140 -2.111
C2 -0.537 2.333 -2.432
O3 -0.059 3.420 -2.660
C4 0.327 1.081 -2.419
C5 0.761 0.790 -1.014
C6 0.394 -0.297 -0.319
C7 0.803 -0.558 1.043
C8 0.445 -1.661 1.727
C9 0.852 -1.927 3.088
C10 0.485 -3.034 3.732
F11 0.874 -3.270 4.992
H12 -2.105 1.523 -1.219
H13 -2.473 1.608 -2.935
H14 -2.480 3.100 -1.970
H15 -0.233 0.233 -2.814
H16 1.191 1.275 -3.054
H17 1.395 1.534 -0.543
H18 -0.240 -1.040 -0.794
H19 1.431 0.184 1.526
H20 -0.183 -2.401 1.241
H21 1.478 -1.209 3.602
H22 -0.134 -3.822 3.330

4.628 eV higher:
atom x y z
C1 -1.963 2.170 -2.114
C2 -0.583 2.352 -2.344
O3 -0.023 3.527 -2.600
C4 0.471 0.995 -2.420
C5 0.729 0.855 -1.074
C6 0.290 -0.255 -0.309
C7 0.814 -0.513 0.948
C8 0.437 -1.615 1.668
C9 0.876 -1.954 3.078
C10 0.548 -3.204 3.688
F11 0.816 -3.079 4.889
H12 -2.202 1.462 -1.167
H13 -2.445 1.721 -3.036
H14 -2.467 3.252 -1.916
H15 -0.131 0.161 -2.705
H16 1.110 1.275 -3.034
H17 1.419 1.553 -0.525
H18 -0.199 -1.212 -0.716
H19 1.448 0.175 1.656
H20 -0.151 -2.465 1.280
H21 1.488 -1.227 3.684
H22 -0.087 -3.829 3.402

## CSC[C@](N)(C#N)c1ccc([N+](=O)[O-])cc1

0.423 eV higher:
atom x y z
C1 4.056 1.365 -0.007
S2 2.643 2.467 -0.211
C3 1.314 1.290 -0.536
C4 0.544 0.803 0.712
N5 0.005 1.966 1.395
C6 1.466 0.035 1.584
N7 2.181 -0.546 2.285
C8 -0.583 -0.107 0.238
C9 -1.791 0.463 -0.164
C10 -2.811 -0.332 -0.666
C11 -2.601 -1.699 -0.762
N12 -3.677 -2.547 -1.289
O13 -4.726 -2.001 -1.600
O14 -3.458 -3.744 -1.385
C15 -1.411 -2.293 -0.374
C16 -0.400 -1.485 0.130
H17 4.183 0.751 -0.896
H18 4.924 2.013 0.098
H19 3.965 0.744 0.877
H20 0.590 1.806 -1.165
H21 1.709 0.439 -1.089
H22 0.675 2.521 1.592
H23 -0.441 1.695 2.262
H24 -1.929 1.531 -0.073
H25 -3.754 0.088 -0.977
H26 -1.291 -3.360 -0.461
H27 0.526 -1.938 0.452

Relaxed:
atom x y z
C1 4.056 1.365 -0.007
S2 2.643 2.467 -0.211
C3 1.314 1.290 -0.536
C4 0.544 0.803 0.712
N5 0.005 1.966 1.395
C6 1.466 0.035 1.584
N7 2.181 -0.546 2.285
C8 -0.583 -0.107 0.238
C9 -1.791 0.463 -0.164
C10 -2.811 -0.332 -0.666
C11 -2.601 -1.699 -0.762
N12 -3.677 -2.547 -1.289
O13 -4.726 -2.001 -1.600
O14 -3.458 -3.744 -1.385
C15 -1.411 -2.293 -0.374
C16 -0.400 -1.485 0.130
H17 4.183 0.751 -0.896
H18 4.924 2.013 0.098
H19 3.965 0.744 0.877
H20 0.590 1.806 -1.165
H21 1.709 0.439 -1.089
H22 0.767 2.597 1.618
H23 -0.441 1.695 2.262
H24 -1.929 1.531 -0.073
H25 -3.754 0.088 -0.977
H26 -1.291 -3.360 -0.461
H27 0.526 -1.938 0.452

## CC#Cc1cc(C(C)=O)[nH]n1

4.238 eV higher:
atom x y z
C1 3.721 2.708 0.915
C2 2.456 1.850 0.844
C3 1.552 1.183 0.791
C4 0.270 0.489 0.708
C5 -0.121 -0.260 -0.385
C6 -1.460 -0.616 0.082
C7 -2.409 -1.638 -0.641
C8 -2.163 -2.109 -2.036
O9 -3.344 -2.011 0.050
N10 -1.421 -0.448 1.359
N11 -0.617 0.319 1.709
H12 4.173 2.481 -0.118
H13 4.337 2.369 1.551
H14 3.549 3.744 1.180
H15 0.097 -0.415 -1.295
H16 -2.026 -1.189 -2.658
H17 -1.183 -2.654 -2.058
H18 -2.948 -2.821 -2.226
H19 -2.445 -0.754 1.920

Relaxed:
atom x y z
C1 3.707 2.665 0.914
C2 2.485 1.872 0.843
C3 1.469 1.223 0.804
C4 0.275 0.451 0.725
C5 -0.203 -0.286 -0.379
C6 -1.391 -0.840 0.059
C7 -2.401 -1.709 -0.563
C8 -2.168 -2.132 -1.984
O9 -3.376 -2.053 0.079
N10 -1.548 -0.425 1.337
N11 -0.561 0.356 1.770
H12 4.248 2.623 -0.029
H13 4.361 2.290 1.700
H14 3.476 3.705 1.131
H15 0.258 -0.390 -1.343
H16 -2.101 -1.253 -2.628
H17 -1.225 -2.670 -2.065
H18 -2.987 -2.766 -2.308
H19 -2.320 -0.660 1.937

## C=C[C@H](N/C=C/C(C)C)C(C)C

0.348 eV higher:
atom x y z
C1 3.121 -1.021 2.022
C2 1.867 -1.241 1.884
C3 0.887 -0.734 0.936
N4 -0.276 -0.190 1.624
C5 -0.985 0.856 1.039
C6 -0.880 1.315 -0.214
C7 -1.753 2.406 -0.763
C8 -2.640 1.878 -1.891
C9 -0.910 3.577 -1.262
C10 0.445 -1.774 -0.116
C11 -0.080 -3.054 0.521
C12 1.577 -2.066 -1.091
H13 3.762 -1.470 2.767
H14 3.576 -0.326 1.327
H15 1.393 -2.009 2.664
H16 1.414 0.073 0.409
H17 -0.124 -0.047 2.610
H18 -1.721 1.296 1.703
H19 -0.159 0.888 -0.903
H20 -2.399 2.763 0.045
H21 -3.271 2.669 -2.296
H22 -2.024 1.490 -2.704
H23 -3.280 1.069 -1.538
H24 -0.305 3.996 -0.459
H25 -0.234 3.244 -2.053
H26 -1.539 4.367 -1.673
H27 -0.378 -1.314 -0.666
H28 0.727 -3.626 0.982
H29 -0.828 -2.831 1.282
H30 -0.543 -3.688 -0.234
H31 2.430 -2.508 -0.573
H32 1.920 -1.155 -1.584
H33 1.251 -2.765 -1.861

Relaxed:
atom x y z
C1 3.121 -1.021 2.022
C2 1.824 -1.310 1.954
C3 0.887 -0.734 0.936
N4 -0.276 -0.190 1.624
C5 -0.985 0.856 1.039
C6 -0.880 1.315 -0.214
C7 -1.753 2.406 -0.763
C8 -2.640 1.878 -1.891
C9 -0.910 3.577 -1.262
C10 0.445 -1.774 -0.116
C11 -0.080 -3.054 0.521
C12 1.577 -2.066 -1.091
H13 3.762 -1.470 2.767
H14 3.576 -0.326 1.327
H15 1.393 -2.009 2.664
H16 1.414 0.073 0.409
H17 -0.124 -0.047 2.610
H18 -1.721 1.296 1.703
H19 -0.159 0.888 -0.903
H20 -2.399 2.763 0.045
H21 -3.271 2.669 -2.296
H22 -2.024 1.490 -2.704
H23 -3.280 1.069 -1.538
H24 -0.305 3.996 -0.459
H25 -0.234 3.244 -2.053
H26 -1.539 4.367 -1.673
H27 -0.378 -1.314 -0.666
H28 0.727 -3.626 0.982
H29 -0.828 -2.831 1.282
H30 -0.543 -3.688 -0.234
H31 2.430 -2.508 -0.573
H32 1.920 -1.155 -1.584
H33 1.251 -2.765 -1.861

## CC(=O)CS

3.083 eV higher:
atom x y z
C1 0.086 -1.408 -0.625
C2 -0.498 0.045 -0.462
O3 -0.786 0.675 -1.416
C4 -0.411 0.663 0.870
S5 1.192 1.071 1.218
H6 -0.452 -2.074 -0.475
H7 1.123 -1.304 -0.266
H8 0.312 -1.484 -1.903
H9 -0.630 -0.084 1.674
H10 -1.022 1.358 1.096
H11 1.369 2.265 0.355

Relaxed:
atom x y z
C1 0.163 -1.277 -0.763
C2 -0.413 0.095 -0.544
O3 -0.832 0.784 -1.446
C4 -0.435 0.611 0.880
S5 1.208 1.244 1.328
H6 -0.510 -2.017 -0.324
H7 1.124 -1.366 -0.260
H8 0.271 -1.470 -1.825
H9 -0.636 -0.189 1.591
H10 -1.181 1.392 0.977
H11 1.241 2.194 0.386

## CC(=O)N/C=C(/C)Br

0.153 eV higher:
atom x y z
C1 -0.525 1.807 2.460
C2 -0.777 0.610 1.598
O3 -1.655 -0.210 1.869
N4 0.008 0.499 0.482
C5 -0.105 -0.501 -0.472
C6 0.664 -0.672 -1.534
C7 0.555 -1.814 -2.497
Br8 1.994 0.592 -1.919
H9 -0.520 1.501 3.496
H10 0.421 2.308 2.246
H11 -1.332 2.481 2.328
H12 0.723 1.153 0.313
H13 -0.857 -1.217 -0.157
H14 -0.260 -2.513 -2.177
H15 0.284 -1.478 -3.483
H16 1.423 -2.428 -2.536

Relaxed:
atom x y z
C1 -0.525 1.806 2.453
C2 -0.774 0.593 1.594
O3 -1.631 -0.227 1.849
N4 0.030 0.493 0.485
C5 -0.096 -0.549 -0.419
C6 0.643 -0.712 -1.517
C7 0.515 -1.835 -2.487
Br8 1.994 0.561 -1.927
H9 -0.521 1.497 3.494
H10 0.409 2.310 2.217
H11 -1.349 2.503 2.312
H12 0.733 1.190 0.313
H13 -0.869 -1.260 -0.168
H14 -0.285 -2.502 -2.167
H15 0.283 -1.463 -3.486
H16 1.441 -2.403 -2.551

## C=CO[C@H](/C=C/c1ccco1)CO

6.161 eV higher:
atom x y z
C1 -0.331 1.224 -3.424
C2 -0.593 1.466 -2.273
O3 -1.592 0.850 -1.372
C4 -1.427 1.082 0.075
C5 -0.366 0.484 0.764
C6 0.466 -0.532 0.232
C7 1.627 -1.008 0.950
C8 2.440 -2.178 0.530
C9 3.188 -2.358 1.638
C10 2.851 -1.536 2.675
O11 1.736 -0.746 2.337
C12 -2.747 0.717 0.511
O13 -3.814 1.360 -0.136
H14 0.359 1.725 -3.895
H15 -0.996 0.299 -3.910
H16 -0.055 2.135 -1.635
H17 -1.502 2.129 0.318
H18 -0.292 0.703 1.725
H19 0.425 -0.867 -0.713
H20 2.349 -2.411 -0.584
H21 4.175 -3.036 1.635
H22 3.122 -1.167 3.827
H23 -3.105 0.787 1.367
H24 -2.863 -0.188 0.386
H25 -3.690 1.210 -1.020

Relaxed:
atom x y z
C1 -0.367 1.176 -3.396
C2 -0.566 1.450 -2.110
O3 -1.486 0.778 -1.363
C4 -1.477 1.087 0.028
C5 -0.343 0.440 0.758
C6 0.469 -0.475 0.215
C7 1.562 -1.112 0.909
C8 2.483 -2.030 0.501
C9 3.332 -2.278 1.623
C10 2.864 -1.495 2.625
O11 1.786 -0.777 2.212
C12 -2.823 0.617 0.550
O13 -3.887 1.305 -0.069
H14 0.357 1.752 -3.949
H15 -0.917 0.395 -3.897
H16 -0.018 2.224 -1.585
H17 -1.427 2.176 0.144
H18 -0.204 0.742 1.789
H19 0.335 -0.773 -0.816
H20 2.542 -2.466 -0.480
H21 4.174 -2.945 1.676
H22 3.170 -1.339 3.642
H23 -2.890 0.817 1.618
H24 -2.895 -0.463 0.393
H25 -3.775 1.190 -1.016